## Reaction enthalpies from bond strengths, calculated (isolated molecules, 298.15 K, bond dissociation enthalpies in kcal/mol, ±0.5 kcal/mol)

COC(C)=CSC + hydrogen chloride (Cl) → COC(C)=CCl + methanethiol (CS); broken C-S in COC(C)=CSC 85.3, Cl-H in hydrogen chloride (Cl) 103.0; formed C-Cl in COC(C)=CCl 94.1, S-H in methanethiol (CS) 86.1; ΔH 188.3 - 180.2 = 8.1 kcal/mol

COC=C(C)O + bromine (BrBr) → COC=C(O)CBr + hydrogen bromide (Br); broken C-H in COC=C(C)O 87.1, Br-Br in bromine (BrBr) 46.0; formed C-Br in COC=C(O)CBr 54.8, H-Br in hydrogen bromide (Br) 87.2; ΔH 133.1 - 142.0 = -8.9 kcal/mol

COCC(C)=CCN + chloromethane (CCl) → methane (C) + COCC(=CCN)CCl; broken H-C in COCC(C)=CCN 88.4, C-Cl in chloromethane (CCl) 83.6; formed H-C in methane (C) 104.7, C-Cl in COCC(=CCN)CCl 71.1; ΔH 172.0 - 175.8 = -3.8 kcal/mol